**Reaction energies (computed, isolated molecules, 298.15 K, machine-learned potential, ±3 kJ/mol)**

reaction: reaction enthalpy (kJ/mol) | Gibbs energy of reaction (kJ/mol)
CN(C)C(CS)CCS(C)(=O)=O + methane, C -> CCC(CS)N(C)C + dimethyl sulfone, CS(C)(=O)=O: 17 | 8
CN(C)CC(C=O)CCCl + hydroxylamine, NO -> CN(C)CC(C=NO)CCCl + water, O: -54 | -49